Computed geometry (isolated molecules, Å, at the energy minimum)

C[Si](C)(C)C/C(O)=C/c1ccc(Cl)cc1, C12H17ClOSi:

32
C[Si](C)(C)C/C(O)=C/c1ccc(Cl)cc1
Cl 6.566 -0.933 0.271
C 4.666 0.537 -0.963
H -5.078 -0.350 -0.531
H -1.746 2.163 0.428
C 2.285 0.318 -0.518
H -3.337 0.597 2.429
C 0.909 0.750 -0.794
H -3.717 -1.103 2.156
H 3.148 1.701 -1.914
H -2.746 -2.490 -0.482
Si -2.705 -0.094 0.139
C 4.929 -0.461 -0.034
H -1.095 -1.949 -0.167
H -1.534 1.588 -1.228
H -2.048 -0.602 2.468
H -1.876 -1.547 -1.693
C 3.353 0.918 -1.197
H -4.680 1.347 -0.279
C 2.584 -0.705 0.392
H 0.663 1.005 -1.815
H 4.114 -1.884 1.343
H -4.174 0.533 -1.759
C -2.046 -1.665 -0.622
C 3.896 -1.091 0.643
H 1.072 0.602 1.632
C -0.056 0.922 0.127
O 0.133 0.742 1.467
C -4.306 0.405 -0.684
H 5.482 1.010 -1.488
H 1.780 -1.239 0.882
C -2.976 -0.324 1.969
C -1.460 1.298 -0.179

Rotational constants (GHz): 1.449, 0.162, 0.157

OCC#CC[C@H]1CO1, C6H8O2:

16
OCC#CC[C@H]1CO1
C 1.940 0.164 -0.354
H -2.780 -1.716 -0.332
C -1.431 -0.305 0.446
H -3.518 -0.237 0.273
H 1.308 0.991 1.507
C -0.368 0.267 0.477
C -2.734 -0.974 0.462
H 2.126 -0.860 -0.052
O -2.980 -1.678 1.668
H 1.625 1.357 -2.171
H -2.817 -1.076 2.397
C 0.940 0.920 0.483
H 0.859 1.937 0.098
C 2.179 0.530 -1.745
O 3.107 0.895 -0.714
H 2.544 -0.213 -2.442

Rotational constants (GHz): 7.803, 0.682, 0.663

CC[C@H](N=O)c1ccc(Cl)cc1, C9H10ClNO:

22
CC[C@H](N=O)c1ccc(Cl)cc1
H 2.382 2.462 0.701
C 0.487 -0.239 -0.129
C -1.529 -0.804 1.298
O 0.556 -3.254 1.279
H -3.356 0.312 1.016
C 1.366 0.851 -2.104
C 0.623 -0.164 -1.513
C 1.882 1.727 0.089
N 0.534 -2.063 1.465
C 1.130 0.712 0.665
H 1.051 0.656 1.742
H 0.140 -0.903 -2.139
C -2.510 -0.035 0.426
C -0.339 -1.328 0.494
H -2.895 -0.664 -0.377
H -1.156 -0.167 2.103
H -2.033 0.833 -0.028
H 1.466 0.913 -3.178
H -2.026 -1.654 1.767
C 1.988 1.790 -1.295
Cl 2.914 3.059 -2.020
H -0.674 -2.041 -0.262

Rotational constants (GHz): 1.683, 0.394, 0.366

N#Cc1ccc(C2=CCC[C@H]2[SiH3])cc1, C12H13NSi:

27
N#Cc1ccc(C2=CCC[C@H]2[SiH3])cc1
H 3.952 -0.572 0.782
H 1.950 -0.149 2.047
C 1.606 1.536 -2.271
H 2.064 -0.494 -2.840
C 0.294 0.321 -0.727
H 1.574 -1.441 -0.747
H 1.505 1.763 -3.331
C -4.021 -1.404 2.591
C -2.937 -0.969 1.760
H 2.163 2.362 -1.819
H 2.924 1.601 0.716
C -1.775 -1.731 1.670
H -0.549 2.028 -1.736
C -3.041 0.226 1.041
H -2.084 1.573 -0.297
C 1.652 -0.352 -0.722
H -3.941 0.818 1.118
H 0.165 -1.905 0.809
C -0.816 -0.113 0.134
C 0.286 1.361 -1.578
N -4.898 -1.754 3.262
C 2.298 0.187 -2.021
C -1.992 0.643 0.243
H -1.693 -2.653 2.228
C -0.729 -1.302 0.865
H 3.383 0.273 -1.964
Si 2.662 0.149 0.789

Rotational constants (GHz): 1.541, 0.303, 0.270

CO[C@H]([C@H]1[C@H]2CSC[C@H]2C[C@H]1NN)N1CCCS1, C12H23N3OS2:

41
CO[C@H]([C@H]1[C@H]2CSC[C@H]2C[C@H]1NN)N1CCCS1
C 0.385 -0.513 0.025
H -3.809 -1.004 -0.519
H -0.316 1.167 3.385
H 2.038 -2.595 -0.617
N 2.895 2.264 -0.166
H -0.995 1.000 -0.655
H 0.369 -1.272 0.812
C -2.196 0.124 3.105
C 2.691 -0.535 -0.812
C 2.275 -2.205 -2.722
H 2.010 -3.247 -2.890
H -0.744 -0.389 -2.892
H -3.638 1.782 3.272
H 2.938 0.117 -1.651
C 0.287 -0.413 -2.548
H 0.945 2.069 0.315
H -3.906 0.715 1.881
C -3.024 -0.270 -0.680
H 3.336 -2.076 -2.931
C 0.460 -1.284 -1.299
H -3.418 0.732 -0.501
S 1.308 -1.156 -3.861
H -2.686 -0.339 -1.716
C -0.761 0.476 2.670
H 0.626 0.605 -2.361
C 1.914 -1.761 -1.312
C -3.149 1.177 2.511
H -0.245 -2.114 -1.326
H 2.104 0.189 1.164
N -0.801 1.166 1.376
S -2.087 2.290 1.527
C -0.879 0.318 0.190
O -1.976 -0.586 0.221
C 1.741 0.234 0.128
H -2.264 0.105 4.192
H 3.627 -0.808 -0.330
H 2.903 3.059 -0.789
H -2.465 -0.856 2.722
H 3.019 2.614 0.779
N 1.617 1.626 -0.303
H -0.129 -0.407 2.604

Rotational constants (GHz): 0.625, 0.226, 0.197